Computed conformers (gas phase, atoms numbered as in the SMILES, hydrogens last, from a machine-learned potential, ±0.1 kcal/mol):

COc1ccsc1CN:

conformer: shape, ΔE (kcal/mol)
1: C1-O2-C3-C4 6°; S6-C7-C8-N9 106°; C7-C8-N9-H17 58°, 0.00
2: C1-O2-C3-C4 89°; S6-C7-C8-N9 -93°; C7-C8-N9-H17 61°, 1.85
3: C1-O2-C3-C4 0°; S6-C7-C8-N9 -85°; C7-C8-N9-H17 178°, 1.91

18
COc1ccsc1CN conformer 1, 0.00 kcal/mol
C -1.14 2.24 -0.23
O -0.38 1.12 -0.63
C -0.02 0.27 0.37
C -0.43 0.33 1.73
C 0.10 -0.71 2.46
S 1.06 -1.73 1.50
C 0.80 -0.80 0.08
C 1.34 -1.16 -1.27
N 0.35 -1.69 -2.21
H -1.30 2.84 -1.12
H -2.11 1.94 0.18
H -0.60 2.84 0.51
H -1.07 1.08 2.15
H -0.04 -0.91 3.51
H 2.14 -1.90 -1.16
H 1.78 -0.27 -1.72
H -0.38 -1.00 -2.33
H -0.09 -2.50 -1.82

18
COc1ccsc1CN conformer 2, 1.85 kcal/mol
C 2.26 -0.05 0.13
O 1.27 0.21 1.12
C 0.08 -0.41 0.85
C -0.23 -1.73 1.29
C -1.49 -2.11 0.93
S -2.29 -0.87 0.06
C -0.93 0.19 0.16
C -0.92 1.54 -0.47
N -0.33 1.49 -1.81
H 2.47 -1.12 0.07
H 3.16 0.48 0.45
H 1.93 0.32 -0.84
H 0.45 -2.34 1.87
H -1.99 -3.03 1.13
H -1.93 1.96 -0.45
H -0.29 2.19 0.15
H -0.88 0.88 -2.40
H -0.35 2.41 -2.23

18
COc1ccsc1CN conformer 3, 1.91 kcal/mol
C 0.23 2.52 0.86
O -0.41 1.29 0.60
C 0.40 0.26 0.24
C 1.82 0.32 0.09
C 2.33 -0.89 -0.28
S 1.12 -2.08 -0.45
C -0.13 -0.98 -0.02
C -1.57 -1.37 -0.01
N -2.15 -1.24 -1.35
H 0.95 2.43 1.68
H 0.74 2.89 -0.03
H -0.55 3.22 1.14
H 2.42 1.20 0.26
H 3.37 -1.14 -0.46
H -2.10 -0.68 0.65
H -1.67 -2.37 0.41
H -3.12 -1.53 -1.33
H -1.67 -1.85 -2.00

C#CCN=C=S:

1: C2-C3-N4-C5 0°, 0.00
2: C2-C3-N4-C5 -180°, 0.87

9
C#CCN=C=S conformer 1, 0.00 kcal/mol
C -0.56 -0.05 1.99
C -0.16 0.42 0.95
C 0.32 0.95 -0.32
N 0.36 -0.05 -1.36
C 0.11 -1.21 -1.50
S -0.18 -2.72 -1.81
H -0.91 -0.46 2.90
H 1.33 1.36 -0.20
H -0.32 1.76 -0.66

9
C#CCN=C=S conformer 2, 0.87 kcal/mol
C -0.47 -1.24 2.11
C -0.43 -0.78 1.00
C -0.40 -0.25 -0.36
N 0.60 0.77 -0.52
C 1.05 1.51 -1.34
S 1.73 2.53 -2.32
H -0.49 -1.63 3.10
H -1.38 0.16 -0.61
H -0.20 -1.06 -1.06

O=C1N[C@H](c2ccc(F)cc2)[C@H]1c1ccco1:

1: N3-C4-C5-C6 -27°; C4-C12-C13-C14 -134°, 0.00
2: N3-C4-C5-C6 147°; C4-C12-C13-C14 -133°, 0.02
3: N3-C4-C5-C6 -21°; C4-C12-C13-C14 109°, 0.05
4: N3-C4-C5-C6 150°; C4-C12-C13-C14 105°, 0.05

CN1CCC[C@]2(Br)[C@H](/C(=C(/O)c3cnncn3)S(N)(=O)=O)[C@H]12:

1: C6-C8-C9-C10 61°; C9-C10-O11-H33 -15°; C9-C10-C12-C13 -147°; C8-C9-S18-N19 90°; C9-S18-N19-H36 -52°; hydrogen bond O11-H···O20 1.71 Å; hydrogen bond N19-H···N2 1.92 Å, 0.00
2: C6-C8-C9-C10 63°; C9-C10-O11-H33 -14°; C9-C10-C12-C13 -147°; C8-C9-S18-N19 99°; C9-S18-N19-H36 162°; hydrogen bond O11-H···O20 1.75 Å; hydrogen bond N19-H···N2 2.04 Å, 0.58
3: C6-C8-C9-C10 -121°; C9-C10-O11-H33 6°; C9-C10-C12-C13 140°; C8-C9-S18-N19 56°; C9-S18-N19-H36 -129°; hydrogen bond O11-H···O20 1.70 Å, 2.72
4: C6-C8-C9-C10 -118°; C9-C10-O11-H33 4°; C9-C10-C12-C13 -48°; C8-C9-S18-N19 57°; C9-S18-N19-H36 -126°; hydrogen bond O11-H···O20 1.71 Å, 4.88
5: C6-C8-C9-C10 51°; C9-C10-O11-H33 14°; C9-C10-C12-C13 -151°; C8-C9-S18-N19 -115°; C9-S18-N19-H36 95°; hydrogen bond O11-H···O21 1.86 Å, 5.42

CN1CCC[C@]2(Br)[C@H]1[C@H]2/C(=C(\O)c1cnncn1)S(N)(=O)=O:

1: C8-C9-C10-C11 -42°; C10-C11-O12-H34 -7°; C10-C11-C13-C14 144°; C9-C10-S19-N20 -109°; C10-S19-N20-H37 -59°; hydrogen bond N20-H···N18 2.16 Å, 0.00
2: C8-C9-C10-C11 -41°; C10-C11-O12-H34 -170°; C10-C11-C13-C14 -26°; C9-C10-S19-N20 -106°; C10-S19-N20-H37 -167°; hydrogen bond O12-H···N18 1.91 Å, 1.23
3: C8-C9-C10-C11 -44°; C10-C11-O12-H34 -169°; C10-C11-C13-C14 -26°; C9-C10-S19-N20 -108°; C10-S19-N20-H37 -165°; hydrogen bond O12-H···N18 1.91 Å, 2.06
4: C8-C9-C10-C11 -31°; C10-C11-O12-H34 166°; C10-C11-C13-C14 33°; C9-C10-S19-N20 -23°; C10-S19-N20-H37 -91°; hydrogen bond O12-H···N18 1.93 Å, 2.96
5: C8-C9-C10-C11 140°; C10-C11-O12-H34 173°; C10-C11-C13-C14 25°; C9-C10-S19-N20 -141°; C10-S19-N20-H37 -145°; hydrogen bond O12-H···N18 1.97 Å, 3.25